## Bond dissociation enthalpies (calculated, gas phase, 298.15 K, ±2 kJ/mol)

### NC(=O)c1[nH]c2ccc(O)c(OB(O)O)c2c1N

bond: radicals formed, bond dissociation enthalpy (kJ/mol)
C-N: [NH2] + Nc1c([C]=O)[nH]c2ccc(O)c(OB(O)O)c12, 418
C-C: N[C]=O + Nc1[c][nH]c2ccc(O)c(OB(O)O)c12, 451
C-O: NC(=O)c1[nH]c2cc[c]c(OB(O)O)c2c1N + [OH], 474
C-O: NC(=O)c1[nH]c2ccc(O)[c]c2c1N + [O]B(O)O, 473
B-O: NC(=O)c1[nH]c2ccc(O)c([O])c2c1N + O[B]O, 407
B-O: NC(=O)c1[nH]c2ccc(O)c(O[B]O)c2c1N + [OH], 630
C-N: NC(=O)c1[c]c2c(OB(O)O)c(O)ccc2[nH]1 + [NH2], 462
N-H: [NH]C(=O)c1[nH]c2ccc(O)c(OB(O)O)c2c1N + [H], 417
N-H: NC(=O)C1=C(N)c2c(ccc(O)c2OB(O)O)[N]1 + [H], 322
C-H: NC(=O)c1[nH]c2[c]cc(O)c(OB(O)O)c2c1N + [H], 480
C-H: NC(=O)c1[nH]c2c[c]c(O)c(OB(O)O)c2c1N + [H], 482
O-H: NC(=O)c1[nH]c2ccc([O])c(OB(O)O)c2c1N + [H], 319
O-H: NC(=O)c1[nH]c2ccc(O)c(OB([O])O)c2c1N + [H], 504
N-H: [NH]c1c(C(N)=O)[nH]c2ccc(O)c(OB(O)O)c12 + [H], 339

### OCC(COC(F)(F)F)c1ccc(F)cc1

C-O: [OH] + [CH2]C(COC(F)(F)F)c1ccc(F)cc1, 395
C-C: [CH2]O + Fc1ccc([CH]COC(F)(F)F)cc1, 319
C-C: OC[CH]c1ccc(F)cc1 + [CH2]OC(F)(F)F, 334
C-O: [CH2]C(CO)c1ccc(F)cc1 + [O]C(F)(F)F, 411
C-O: [O]CC(CO)c1ccc(F)cc1 + F[C](F)F, 438
C-F: OCC(CO[C](F)F)c1ccc(F)cc1 + [F], 537
C-C: OC[CH]COC(F)(F)F + Fc1cc[c]cc1, 434
C-F: OCC(COC(F)(F)F)c1cc[c]cc1 + [F], 530
O-H: [O]CC(COC(F)(F)F)c1ccc(F)cc1 + [H], 439
C-H: O[CH]C(COC(F)(F)F)c1ccc(F)cc1 + [H], 401
C-H: OC[C](COC(F)(F)F)c1ccc(F)cc1 + [H], 378
C-H: OCC([CH]OC(F)(F)F)c1ccc(F)cc1 + [H], 413
C-H: OCC(COC(F)(F)F)c1[c]cc(F)cc1 + [H], 470
C-H: OCC(COC(F)(F)F)c1c[c]c(F)cc1 + [H], 482

### CC(=O)Oc1cccc(C(F)(F)F)n1

C-C: [CH3] + O=[C]Oc1cccc(C(F)(F)F)n1, 390
C-O: C[C]=O + [O]c1cccc(C(F)(F)F)n1, 345
C-O: CC([O])=O + FC(F)(F)c1ccc[c]n1, 414
C-C: CC(=O)Oc1ccc[c]n1 + F[C](F)F, 439
C-F: CC(=O)Oc1cccc([C](F)F)n1 + [F], 496
C-H: [CH2]C(=O)Oc1cccc(C(F)(F)F)n1 + [H], 413
C-H: CC(=O)Oc1[c]ccc(C(F)(F)F)n1 + [H], 478
C-H: CC(=O)Oc1c[c]cc(C(F)(F)F)n1 + [H], 475
C-H: CC(=O)Oc1cc[c]c(C(F)(F)F)n1 + [H], 483

### C=COC(C=CCC#N)C(C)=O

C-O: [CH]=C + CC(=O)C([O])C=CCC#N, 419
C-O: C=C[O] + CC(=O)[CH]C=CCC#N, 202
C-C: C=CO[CH]C(C)=O + [CH]=CCC#N, 375
C-C: [CH]=CC(OC=C)C(C)=O + [CH2]C#N, 394
C-C: [CH2]C=CC(OC=C)C(C)=O + [C]#N, 439
C-C: C=CO[CH]C=CCC#N + C[C]=O, 278
C-C: C=COC([C]=O)C=CCC#N + [CH3], 359
C-H: [CH]=COC(C=CCC#N)C(C)=O + [H], 474
C-H: C=[C]OC(C=CCC#N)C(C)=O + [H], 461
C-H: C=CO[C](C=CCC#N)C(C)=O + [H], 332
C-H: C=COC([C]=CCC#N)C(C)=O + [H], 468
C-H: C=COC(C=[C]CC#N)C(C)=O + [H], 461
C-H: C=COC(C=C[CH]C#N)C(C)=O + [H], 339
C-H: [CH2]C(=O)C(C=CCC#N)OC=C + [H], 403

### C=CC=Nc1ccncc1

C-C: [CH]=C + [CH]=Nc1ccncc1, 443
C-N: C=CC=[N] + [c]1ccncc1, 387
C-H: [CH]=CC=Nc1ccncc1 + [H], 471
C-H: C=[C]C=Nc1ccncc1 + [H], 440
C-H: C=C[C]=Nc1ccncc1 + [H], 412
C-H: C=CC=Nc1[c]cncc1 + [H], 475
C-H: C=CC=Nc1c[c]ncc1 + [H], 448

### O=C1C=C(CF)C(=O)O1

C-C: O=C1[C]=CC(=O)O1 + [CH2]F, 464
C-F: [CH2]C1=CC(=O)OC1=O + [F], 398
C-H: O=C1[C]=C(CF)C(=O)O1 + [H], 503
C-H: O=C1C=C([CH]F)C(=O)O1 + [H], 350